Reaction energies, computed (isolated molecules, 298.15 K, ±0.03 eV)

{"reaction": "ethane (CC) + N#CCCCC#N ⇌ CC(CC#N)CC#N + methane (C)", "type": "reverse of the exchange of groups with methane", "delta_h_ev": -0.218, "gibbs_energy_of_reaction_ev": -0.189}
{"reaction": "CC(CC#N)CC(N)=O ⇌ CC(CC#N)CC#N + water (O)", "type": "reverse of the addition of water to the C≡N bond", "delta_h_ev": 0.812, "gibbs_energy_of_reaction_ev": 0.328}
{"reaction": "CC(CC(N)=O)CC(C)(C)C ⇌ CC(CC#N)CC(C)(C)C + water (O)", "type": "reverse of the addition of water to the C≡N bond", "delta_h_ev": 0.711, "gibbs_energy_of_reaction_ev": 0.230}
{"reaction": "CC(C)(C)CC(CCl)CC#N + hydrogen chloride (Cl) ⇌ CC(CC#N)CC(C)(C)C + chlorine (ClCl)", "type": "reverse of the chlorination of a saturated carbon", "delta_h_ev": 1.243, "gibbs_energy_of_reaction_ev": 1.217}
{"reaction": "CC(CC(N)=O)CC(N)=O ⇌ CC(CC#N)CC(N)=O + water (O)", "type": "reverse of the addition of water to the C≡N bond", "delta_h_ev": 0.788, "gibbs_energy_of_reaction_ev": 0.258}
{"reaction": "CC(CC#N)CC(=O)O + ammonia (N) ⇌ CC(CC#N)CC(N)=O + water (O)", "type": "reverse of the hydrolysis of the C(=O)-N bond", "delta_h_ev": -0.061, "gibbs_energy_of_reaction_ev": -0.075}
{"reaction": "ethylcyclopropane (CCC1CC1) + CCCC#N ⇌ CC(CC#N)CC1CC1 + methane (C)", "type": "reverse of the exchange of groups with methane", "delta_h_ev": -0.208, "gibbs_energy_of_reaction_ev": -0.102}
{"reaction": "CC(CC(N)=O)CC1CC1 ⇌ CC(CC#N)CC1CC1 + water (O)", "type": "reverse of the addition of water to the C≡N bond", "delta_h_ev": 0.702, "gibbs_energy_of_reaction_ev": 0.230}
{"reaction": "CC(CC#N)CC(N)Cl + hydrogen chloride (Cl) ⇌ CC(CC#N)CCN + chlorine (ClCl)", "type": "reverse of the chlorination of a saturated carbon", "delta_h_ev": 1.573, "gibbs_energy_of_reaction_ev": 1.541}
{"reaction": "CCC(C)CC#N + methylamine (CN) ⇌ CC(CC#N)CCN + methane (C)", "type": "reverse of the exchange of groups with methane", "delta_h_ev": -0.216, "gibbs_energy_of_reaction_ev": -0.119}
{"reaction": "CC(CC#N)C(Cl)CO + hydrogen chloride (Cl) ⇌ CC(CC#N)CCO + chlorine (ClCl)", "type": "reverse of the chlorination of a saturated carbon", "delta_h_ev": 1.317, "gibbs_energy_of_reaction_ev": 1.285}
{"reaction": "CC(CCO)C(Cl)C#N + hydrogen chloride (Cl) ⇌ CC(CC#N)CCO + chlorine (ClCl)", "type": "reverse of the chlorination of a saturated carbon", "delta_h_ev": 1.036, "gibbs_energy_of_reaction_ev": 0.998}